Enthalpies of isomers of C9H12O3, calculated (isolated molecules, 298.15 K, from a machine-learned potential, ±0.2 kcal/mol)

isomer: relative enthalpy (kcal/mol)
C#CC[C@@H](O)/C=C\C(=O)COC: 0.3
C#CC[C@@H](O)/C=C/C(=O)COC: 0.0